Pair of linked rings of single atoms of F and Li, Li16F8, computed:

Start (Å):
Li 3.40 0.03 -0.06
F 2.72 1.74 -0.05
Li 1.58 2.76 -0.03
Li 0.10 3.21 -0.05
Li -1.68 2.98 0.04
F -2.80 1.50 0.02
Li -3.31 -0.04 -0.03
F -2.64 -1.62 0.05
Li -1.71 -2.82 -0.14
F 0.09 -3.27 -0.02
F 1.60 -2.81 -0.04
Li 2.73 -1.65 -0.01
Li 6.82 -0.02 0.00
Li 6.15 0.02 1.65
Li 4.95 0.04 2.66
Li 3.41 -0.00 3.26
Li 1.66 0.08 2.95
Li 0.54 -0.06 1.58
Li 0.31 -0.11 0.04
Li 0.60 -0.05 -1.70
F 1.66 0.03 -2.96
F 3.28 -0.03 -3.25
Li 4.97 -0.02 -2.74
F 6.08 0.11 -1.54

Relaxed: Li16F8
Energy released: 867 kcal/mol, ±2%

Relaxed positions (Å):
Li 3.46 -1.97 0.12
F 2.23 -1.86 1.42
Li 2.26 -0.36 2.31
Li 1.25 2.30 1.49
Li 1.63 2.84 -1.45
F 0.42 1.91 -2.23
Li -0.77 1.48 -0.96
F -1.11 -0.15 -1.56
Li -1.13 -1.56 -0.51
F -0.90 -1.43 1.28
F 0.14 -2.81 -0.75
Li 1.41 -2.64 -1.95
Li 4.07 1.20 0.09
Li 6.54 3.09 1.17
Li 3.73 3.89 0.56
Li 4.13 2.11 2.97
Li 1.09 1.44 4.15
Li -0.85 0.04 2.17
Li 0.59 -2.42 0.95
Li 0.33 0.15 -2.65
F 1.62 -1.03 -2.82
F 3.10 -2.77 -1.42
Li 3.27 -1.10 -2.11
F 3.98 -0.38 -0.62

Heated to 2200 K, 1.5 ps at each temperature: Li6F4, Li3F2, 2 Li2F and 3 Li